Conformers, computed (isolated molecules, atoms numbered as in the SMILES, hydrogens last, from a machine-learned potential, ±0.1 kcal/mol)

CO/C=C\[C@@H](F)C=O:

conformer	shape	relative energy (kcal/mol)
1	C1-O2-C3-C4 -154°; C3-C4-C5-F6 -86°; C4-C5-C7-O8 69°	0.00
2	C1-O2-C3-C4 -158°; C3-C4-C5-F6 -86°; C4-C5-C7-O8 71°	0.01
3	C1-O2-C3-C4 -165°; C3-C4-C5-F6 137°; C4-C5-C7-O8 -115°	0.03
4	C1-O2-C3-C4 -166°; C3-C4-C5-F6 143°; C4-C5-C7-O8 -117°	0.04
5	C1-O2-C3-C4 5°; C3-C4-C5-F6 74°; C4-C5-C7-O8 33°	2.42

15
CO/C=C\[C@@H](F)C=O conformer 1, 0.00 kcal/mol
C 0.622 2.048 0.893
O 0.503 0.952 -0.005
C -0.758 0.713 -0.427
C -1.142 -0.502 -0.820
C -0.234 -1.685 -0.774
F 0.544 -1.757 -1.930
C 0.719 -1.680 0.411
O 0.341 -1.825 1.545
H 1.683 2.214 1.043
H 0.148 1.814 1.846
H 0.168 2.943 0.465
H -1.424 1.569 -0.452
H -2.138 -0.624 -1.217
H -0.815 -2.607 -0.726
H 1.783 -1.574 0.146

15
CO/C=C\[C@@H](F)C=O conformer 2, 0.01 kcal/mol
C 0.206 -0.360 2.304
O 0.448 0.034 0.960
C -0.463 0.895 0.458
C -0.648 1.029 -0.856
C 0.099 0.219 -1.863
F 1.325 0.816 -2.162
C 0.390 -1.204 -1.414
O -0.471 -2.040 -1.320
H 1.056 -0.960 2.609
H -0.706 -0.953 2.371
H 0.127 0.515 2.950
H -1.012 1.487 1.182
H -1.341 1.779 -1.203
H -0.462 0.162 -2.795
H 1.452 -1.418 -1.220

15
CO/C=C\[C@@H](F)C=O conformer 3, 0.03 kcal/mol
C 0.315 2.511 -0.813
O 0.039 1.131 -0.619
C 0.267 0.696 0.644
C 0.341 -0.601 0.942
C 0.199 -1.684 -0.074
F 1.144 -2.661 0.136
C -1.192 -2.284 0.014
O -1.425 -3.417 0.337
H 0.072 2.734 -1.846
H 1.368 2.724 -0.632
H -0.302 3.123 -0.153
H 0.365 1.465 1.402
H 0.474 -0.898 1.972
H 0.330 -1.276 -1.079
H -1.994 -1.564 -0.229

15
CO/C=C\[C@@H](F)C=O conformer 4, 0.04 kcal/mol
C 0.722 -0.073 -2.527
O 0.426 0.198 -1.163
C -0.096 -0.858 -0.491
C -0.678 -0.712 0.699
C -0.815 0.610 1.380
F -2.017 0.682 2.042
C 0.328 0.801 2.358
O 0.196 0.911 3.547
H 1.172 0.827 -2.930
H -0.188 -0.306 -3.080
H 1.425 -0.902 -2.609
H 0.006 -1.826 -0.968
H -1.031 -1.584 1.227
H -0.768 1.418 0.646
H 1.319 0.813 1.871

C=C[C@@]12CCC[C@@H]1NCC[C@@]2(CCN1CCCO[C@@H]1F)NN:

conformer	shape	relative energy (kcal/mol)
1	C1-C2-C3-C4 -102°; C10-C11-C12-C13 59°; C11-C12-C13-N14 166°; C12-C13-N14-C15 54°; C10-C11-N21-N22 -162°	0.00
2	C1-C2-C3-C4 13°; C10-C11-C12-C13 60°; C11-C12-C13-N14 -87°; C12-C13-N14-C15 -83°; C10-C11-N21-N22 -156°; C2 on C3 equatorial; C4 on C3 axial; C6 on C7 equatorial; C12 on C11 equatorial; N21 on C11 axial; C13 on N14 axial; F20 on C19 equatorial	2.86
3	C1-C2-C3-C4 5°; C10-C11-C12-C13 166°; C11-C12-C13-N14 121°; C12-C13-N14-C15 -155°; C10-C11-N21-N22 -56°; C2 on C3 equatorial; C4 on C3 axial; C6 on C7 equatorial; C12 on C11 equatorial; N21 on C11 axial; C13 on N14 axial; F20 on C19 equatorial	3.24
4	C1-C2-C3-C4 -124°; C10-C11-C12-C13 164°; C11-C12-C13-N14 98°; C12-C13-N14-C15 -152°; C10-C11-N21-N22 -49°; C2 on C3 equatorial; C4 on C3 axial; C6 on C7 equatorial; C12 on C11 equatorial; N21 on C11 axial; C13 on N14 axial; F20 on C19 equatorial	3.98

C=C[C@@]12CCC[C@@H]1NCC[C@]2(CCN1CCCO[C@H]1F)NN:

conformer	shape	relative energy (kcal/mol)
1	C1-C2-C3-C4 31°; C10-C11-C12-C13 -61°; C11-C12-C13-N14 -85°; C12-C13-N14-C15 164°; C10-C11-N21-N22 52°; C2 on C3 equatorial; C4 on C3 axial; C6 on C7 equatorial; C12 on C11 axial; N21 on C11 equatorial; C13 on N14 equatorial; F20 on C19 axial; hydrogen bond N22-H···N14 2.13 Å	0.00
2	C1-C2-C3-C4 25°; C10-C11-C12-C13 -158°; C11-C12-C13-N14 148°; C12-C13-N14-C15 61°; C10-C11-N21-N22 67°	4.40
3	C1-C2-C3-C4 -151°; C10-C11-C12-C13 -53°; C11-C12-C13-N14 86°; C12-C13-N14-C15 -146°; C10-C11-N21-N22 -179°	5.04
4	C1-C2-C3-C4 17°; C10-C11-C12-C13 -74°; C11-C12-C13-N14 -79°; C12-C13-N14-C15 -64°; C10-C11-N21-N22 47°; hydrogen bond N22-H···N14 2.23 Å	6.62
5	C1-C2-C3-C4 -135°; C10-C11-C12-C13 -162°; C11-C12-C13-N14 -83°; C12-C13-N14-C15 -74°; C10-C11-N21-N22 64°	6.63